## Torsional energies of C=C(C)C(=O)C=O (computed, gas phase, the rest relaxed at each angle, atoms numbered as in the SMILES, hydrogens last, machine-learned potential, ±0.4 kJ/mol)

| C2-C4-C6-O7 angle (degrees) | torsional energy (kJ/mol) |
| --- | --- |
| 0 | 0.4 |
| 15 | 0.0 |
| 30 | 0.3 |
| 45 | 1.9 |
| 60 | 5.0 |
| 75 | 9.3 |
| 90 | 13.5 |
| 105 | 16.1 |
| 120 | 17.1 |
| 135 | 17.2 |
| 150 | 17.5 |
| 165 | 18.2 |
| 180 | 18.6 |
| 195 | 18.2 |
| 210 | 17.5 |
| 225 | 17.2 |
| 240 | 17.1 |
| 255 | 16.1 |
| 270 | 13.5 |
| 285 | 9.3 |
| 300 | 5.0 |
| 315 | 1.9 |
| 330 | 0.3 |
| 345 | 0.0 |